Calculated geometry of O=[N+]([O-])C/C=N/CS, C3H6N2O2S (gas phase, Å, at the energy minimum)

Rotational constants (GHz): 6.542, 0.565, 0.551

14
O=[N+]([O-])C/C=N/CS
C 1.3739 -0.8149 0.2845
N -0.8921 -0.2408 -0.1879
S -2.4117 0.5724 -2.2613
H -2.9626 -0.6360 -2.1046
O 2.5445 0.7808 1.4935
H -2.7394 0.6435 0.1140
H 2.1003 -0.8602 -0.5259
H 0.5873 1.2215 -0.1142
C 0.2940 0.1735 -0.0247
O 2.3657 -1.2051 2.3525
N 2.1573 -0.3782 1.4834
H 0.9664 -1.7952 0.4966
C -1.8814 0.7577 -0.5418
H -1.5022 1.7810 -0.4643